Bond lengths and angles, calculated (gas phase, atoms numbered as in the SMILES, hydrogens last):

**CNc1nc2c(SC)nccc2[nH]1**

{"bond": "C1-N2", "length_angstrom": 1.456}
{"bond": "N2-C3", "length_angstrom": 1.369}
{"bond": "C3:N4", "length_angstrom": 1.305}
{"bond": "N4:C5", "length_angstrom": 1.388}
{"bond": "C5:C6", "length_angstrom": 1.399}
{"bond": "C6-S7", "length_angstrom": 1.753}
{"bond": "S7-C8", "length_angstrom": 1.797}
{"bond": "C6:N9", "length_angstrom": 1.329}
{"bond": "N9:C10", "length_angstrom": 1.347}
{"bond": "C10:C11", "length_angstrom": 1.386}
{"bond": "C11:C12", "length_angstrom": 1.390}
{"bond": "C12:N13", "length_angstrom": 1.381}
{"bond": "N13:C3", "length_angstrom": 1.379}
{"bond": "C12:C5", "length_angstrom": 1.394}

{"angle": "C1-N2-C3", "value_degrees": 116.5}
{"angle": "N2-C3-N4", "value_degrees": 125.4}
{"angle": "N2-C3-N13", "value_degrees": 120.9}
{"angle": "N4-C3-N13", "value_degrees": 113.7}
{"angle": "C3-N4-C5", "value_degrees": 104.0}
{"angle": "N4-C5-C6", "value_degrees": 130.3}
{"angle": "N4-C5-C12", "value_degrees": 111.2}
{"angle": "C6-C5-C12", "value_degrees": 118.4}
{"angle": "C5-C6-S7", "value_degrees": 118.5}
{"angle": "C5-C6-N9", "value_degrees": 121.1}
{"angle": "S7-C6-N9", "value_degrees": 120.5}
{"angle": "C6-S7-C8", "value_degrees": 99.9}
{"angle": "C6-N9-C10", "value_degrees": 119.0}
{"angle": "N9-C10-C11", "value_degrees": 125.2}

**CNc1nc2c([nH]1)[C@H](C(C)(C)[C@H](N)c1cnccn1)CCC2**

{"bond": "C1-N2", "length_angstrom": 1.454}
{"bond": "N2-C3", "length_angstrom": 1.385}
{"bond": "C3:N4", "length_angstrom": 1.311}
{"bond": "N4:C5", "length_angstrom": 1.387}
{"bond": "C5:C6", "length_angstrom": 1.360}
{"bond": "C6:N7", "length_angstrom": 1.395}
{"bond": "C6-C8", "length_angstrom": 1.495}
{"bond": "C8-C9", "length_angstrom": 1.564}
{"bond": "C9-C10", "length_angstrom": 1.531}
{"bond": "C9-C11", "length_angstrom": 1.532}
{"bond": "C9-C12", "length_angstrom": 1.560}
{"bond": "C12-N13", "length_angstrom": 1.469}
{"bond": "C12-C14", "length_angstrom": 1.508}
{"bond": "C14:C15", "length_angstrom": 1.399}
{"bond": "C15:N16", "length_angstrom": 1.331}
{"bond": "N16:C17", "length_angstrom": 1.335}
{"bond": "C17:C18", "length_angstrom": 1.386}
{"bond": "C18:N19", "length_angstrom": 1.335}
{"bond": "C8-C20", "length_angstrom": 1.549}
{"bond": "C20-C21", "length_angstrom": 1.528}
{"bond": "C21-C22", "length_angstrom": 1.529}
{"bond": "N7:C3", "length_angstrom": 1.360}
{"bond": "N19:C14", "length_angstrom": 1.337}
{"bond": "C22-C5", "length_angstrom": 1.488}

{"angle": "C1-N2-C3", "value_degrees": 117.1}
{"angle": "N2-C3-N4", "value_degrees": 125.0}
{"angle": "N2-C3-N7", "value_degrees": 121.9}
{"angle": "N4-C3-N7", "value_degrees": 113.1}
{"angle": "C3-N4-C5", "value_degrees": 104.3}
{"angle": "N4-C5-C6", "value_degrees": 111.2}
{"angle": "N4-C5-C22", "value_degrees": 125.4}
{"angle": "C6-C5-C22", "value_degrees": 123.1}
{"angle": "C5-C6-N7", "value_degrees": 105.2}
{"angle": "C5-C6-C8", "value_degrees": 127.7}
{"angle": "N7-C6-C8", "value_degrees": 127.1}
{"angle": "C6-N7-C3", "value_degrees": 106.2}
{"angle": "C6-C8-C9", "value_degrees": 115.4}
{"angle": "C6-C8-C20", "value_degrees": 107.8}

**CNc1nc2c([nH]1)[C@H](C(C)(C)[C@@H](N)c1cnccn1)CCC2**

{"bond": "C1-N2", "length_angstrom": 1.450}
{"bond": "N2-C3", "length_angstrom": 1.385}
{"bond": "C3:N4", "length_angstrom": 1.315}
{"bond": "N4:C5", "length_angstrom": 1.383}
{"bond": "C5:C6", "length_angstrom": 1.364}
{"bond": "C6:N7", "length_angstrom": 1.386}
{"bond": "C6-C8", "length_angstrom": 1.497}
{"bond": "C8-C9", "length_angstrom": 1.563}
{"bond": "C9-C10", "length_angstrom": 1.529}
{"bond": "C9-C11", "length_angstrom": 1.535}
{"bond": "C9-C12", "length_angstrom": 1.573}
{"bond": "C12-N13", "length_angstrom": 1.468}
{"bond": "C12-C14", "length_angstrom": 1.510}
{"bond": "C14:C15", "length_angstrom": 1.397}
{"bond": "C15:N16", "length_angstrom": 1.331}
{"bond": "N16:C17", "length_angstrom": 1.334}
{"bond": "C17:C18", "length_angstrom": 1.388}
{"bond": "C18:N19", "length_angstrom": 1.333}
{"bond": "C8-C20", "length_angstrom": 1.543}
{"bond": "C20-C21", "length_angstrom": 1.529}
{"bond": "C21-C22", "length_angstrom": 1.527}
{"bond": "N7:C3", "length_angstrom": 1.354}
{"bond": "N19:C14", "length_angstrom": 1.335}
{"bond": "C22-C5", "length_angstrom": 1.488}

{"angle": "C1-N2-C3", "value_degrees": 117.2}
{"angle": "N2-C3-N4", "value_degrees": 124.7}
{"angle": "N2-C3-N7", "value_degrees": 122.3}
{"angle": "N4-C3-N7", "value_degrees": 113.0}
{"angle": "C3-N4-C5", "value_degrees": 104.2}
{"angle": "N4-C5-C6", "value_degrees": 111.1}
{"angle": "N4-C5-C22", "value_degrees": 125.0}
{"angle": "C6-C5-C22", "value_degrees": 123.9}
{"angle": "C5-C6-N7", "value_degrees": 105.1}
{"angle": "C5-C6-C8", "value_degrees": 127.5}
{"angle": "N7-C6-C8", "value_degrees": 127.3}
{"angle": "C6-N7-C3", "value_degrees": 106.6}
{"angle": "C6-C8-C9", "value_degrees": 116.2}
{"angle": "C6-C8-C20", "value_degrees": 106.1}

**CNc1nc2c(c(S(=O)(=O)c3nnon3)n1)[C@H](Cl)OCC2**

{"bond": "C1-N2", "length_angstrom": 1.447}
{"bond": "N2-C3", "length_angstrom": 1.342}
{"bond": "C3:N4", "length_angstrom": 1.347}
{"bond": "N4:C5", "length_angstrom": 1.323}
{"bond": "C5:C6", "length_angstrom": 1.408}
{"bond": "C6:C7", "length_angstrom": 1.385}
{"bond": "C7-S8", "length_angstrom": 1.791}
{"bond": "S8=O9", "length_angstrom": 1.424}
{"bond": "S8=O10", "length_angstrom": 1.420}
{"bond": "S8-C11", "length_angstrom": 1.781}
{"bond": "C11:N12", "length_angstrom": 1.380}
{"bond": "N12:N13", "length_angstrom": 1.249}
{"bond": "N13:O14", "length_angstrom": 1.412}
{"bond": "O14:N15", "length_angstrom": 1.346}
{"bond": "C7:N16", "length_angstrom": 1.323}
{"bond": "C6-C17", "length_angstrom": 1.504}
{"bond": "C17-Cl18", "length_angstrom": 1.827}
{"bond": "C17-O19", "length_angstrom": 1.376}
{"bond": "O19-C20", "length_angstrom": 1.426}
{"bond": "C20-C21", "length_angstrom": 1.514}
{"bond": "N16:C3", "length_angstrom": 1.342}
{"bond": "C21-C5", "length_angstrom": 1.499}
{"bond": "N15:C11", "length_angstrom": 1.296}

{"angle": "C1-N2-C3", "value_degrees": 122.9}
{"angle": "N2-C3-N4", "value_degrees": 117.2}
{"angle": "N2-C3-N16", "value_degrees": 117.4}
{"angle": "N4-C3-N16", "value_degrees": 125.3}
{"angle": "C3-N4-C5", "value_degrees": 117.0}
{"angle": "N4-C5-C6", "value_degrees": 123.0}
{"angle": "N4-C5-C21", "value_degrees": 117.5}
{"angle": "C6-C5-C21", "value_degrees": 119.5}
{"angle": "C5-C6-C7", "value_degrees": 113.9}
{"angle": "C5-C6-C17", "value_degrees": 120.5}
{"angle": "C7-C6-C17", "value_degrees": 125.5}
{"angle": "C6-C7-S8", "value_degrees": 123.4}
{"angle": "C6-C7-N16", "value_degrees": 125.1}
{"angle": "S8-C7-N16", "value_degrees": 111.5}

**CNc1nc2cc(OC)c(Nc3ncsn3)cc2[nH]1**

{"bond": "C1-N2", "length_angstrom": 1.455}
{"bond": "N2-C3", "length_angstrom": 1.374}
{"bond": "C3:N4", "length_angstrom": 1.306}
{"bond": "N4:C5", "length_angstrom": 1.392}
{"bond": "C5:C6", "length_angstrom": 1.396}
{"bond": "C6:C7", "length_angstrom": 1.383}
{"bond": "C7-O8", "length_angstrom": 1.371}
{"bond": "O8-C9", "length_angstrom": 1.413}
{"bond": "C7:C10", "length_angstrom": 1.419}
{"bond": "C10-N11", "length_angstrom": 1.396}
{"bond": "N11-C12", "length_angstrom": 1.356}
{"bond": "C12:N13", "length_angstrom": 1.381}
{"bond": "N13:C14", "length_angstrom": 1.301}
{"bond": "C14:S15", "length_angstrom": 1.704}
{"bond": "S15:N16", "length_angstrom": 1.652}
{"bond": "C10:C17", "length_angstrom": 1.390}
{"bond": "C17:C18", "length_angstrom": 1.389}
{"bond": "C18:N19", "length_angstrom": 1.389}
{"bond": "N19:C3", "length_angstrom": 1.374}
{"bond": "C18:C5", "length_angstrom": 1.394}
{"bond": "N16:C12", "length_angstrom": 1.320}

{"angle": "C1-N2-C3", "value_degrees": 116.2}
{"angle": "N2-C3-N4", "value_degrees": 125.4}
{"angle": "N2-C3-N19", "value_degrees": 120.7}
{"angle": "N4-C3-N19", "value_degrees": 113.9}
{"angle": "C3-N4-C5", "value_degrees": 104.2}
{"angle": "N4-C5-C6", "value_degrees": 129.3}
{"angle": "N4-C5-C18", "value_degrees": 110.9}
{"angle": "C6-C5-C18", "value_degrees": 119.9}
{"angle": "C5-C6-C7", "value_degrees": 117.6}
{"angle": "C6-C7-O8", "value_degrees": 124.2}
{"angle": "C6-C7-C10", "value_degrees": 121.9}
{"angle": "O8-C7-C10", "value_degrees": 113.8}
{"angle": "C7-O8-C9", "value_degrees": 116.7}
{"angle": "C7-C10-N11", "value_degrees": 115.2}

**CNc1nc2sc(/C(SC)=C(/F)S(C)(=O)=O)nc2cc1/C=N/O**

{"bond": "C1-N2", "length_angstrom": 1.445}
{"bond": "N2-C3", "length_angstrom": 1.345}
{"bond": "C3:N4", "length_angstrom": 1.337}
{"bond": "N4:C5", "length_angstrom": 1.327}
{"bond": "C5:S6", "length_angstrom": 1.734}
{"bond": "S6:C7", "length_angstrom": 1.746}
{"bond": "C7-C8", "length_angstrom": 1.469}
{"bond": "C8-S9", "length_angstrom": 1.756}
{"bond": "S9-C10", "length_angstrom": 1.805}
{"bond": "C8=C11", "length_angstrom": 1.340}
{"bond": "C11-F12", "length_angstrom": 1.332}
{"bond": "C11-S13", "length_angstrom": 1.786}
{"bond": "S13-C14", "length_angstrom": 1.761}
{"bond": "S13=O15", "length_angstrom": 1.427}
{"bond": "S13=O16", "length_angstrom": 1.429}
{"bond": "C7:N17", "length_angstrom": 1.298}
{"bond": "N17:C18", "length_angstrom": 1.379}
{"bond": "C18:C19", "length_angstrom": 1.394}
{"bond": "C19:C20", "length_angstrom": 1.383}
{"bond": "C20-C21", "length_angstrom": 1.453}
{"bond": "C21=N22", "length_angstrom": 1.281}
{"bond": "N22-O23", "length_angstrom": 1.398}
{"bond": "C20:C3", "length_angstrom": 1.442}
{"bond": "C18:C5", "length_angstrom": 1.400}

{"angle": "C1-N2-C3", "value_degrees": 121.8}
{"angle": "N2-C3-N4", "value_degrees": 116.8}
{"angle": "N2-C3-C20", "value_degrees": 120.5}
{"angle": "N4-C3-C20", "value_degrees": 122.7}
{"angle": "C3-N4-C5", "value_degrees": 116.3}
{"angle": "N4-C5-S6", "value_degrees": 124.5}
{"angle": "N4-C5-C18", "value_degrees": 126.3}
{"angle": "S6-C5-C18", "value_degrees": 109.2}
{"angle": "C5-S6-C7", "value_degrees": 88.4}
{"angle": "S6-C7-C8", "value_degrees": 120.3}
{"angle": "S6-C7-N17", "value_degrees": 116.8}
{"angle": "C8-C7-N17", "value_degrees": 122.8}
{"angle": "C7-C8-S9", "value_degrees": 118.8}
{"angle": "C7-C8-C11", "value_degrees": 121.4}